# Vibrations (computed, isolated molecules, harmonic)

## CC(=O)N[C@@H]1C(=O)N[C@H]1CF, C6H9FN2O2

Harmonic vibrations (cm^-1): 44, 59, 68, 89, 101, 116, 192, 226, 303, 362, 392, 420, 446, 524, 573, 627, 656, 716, 736, 883, 933, 990, 1022, 1028, 1057, 1062, 1090, 1142, 1170, 1204, 1227, 1266, 1275, 1286, 1355, 1381, 1399, 1409, 1449, 1481, 1492, 1514, 1540, 1740, 1859, 3061, 3064, 3067, 3094, 3139, 3146, 3152, 3628, 3642
Zero-point energy: 98.5 kcal/mol
Entropy at 298.15 K (vibrations below 60 cm^-1 counted as 60): 452.3 J/(mol K)
Rotational constants (GHz): 1.370, 0.814, 0.539

## CC(=O)N[C@@H]1C(=O)N[C@H]1Cl, C5H7ClN2O2

Harmonic vibrations (cm^-1): 34, 74, 90, 108, 138, 214, 270, 316, 372, 407, 412, 483, 530, 622, 628, 709, 794, 837, 870, 953, 1003, 1023, 1038, 1061, 1152, 1179, 1201, 1260, 1285, 1301, 1372, 1406, 1414, 1479, 1495, 1549, 1754, 1882, 3060, 3132, 3143, 3157, 3161, 3634, 3671
Zero-point energy: 79.6 kcal/mol
Entropy at 298.15 K (vibrations below 60 cm^-1 counted as 60): 424.0 J/(mol K)
Rotational constants (GHz): 1.768, 0.787, 0.634

## CC(=O)N[C@@H]1C(=O)N[C@H]1OC(F)(F)F, C6H7F3N2O3

Harmonic vibrations (cm^-1): 33, 36, 51, 83, 87, 104, 140, 175, 229, 276, 335, 345, 408, 420, 443, 477, 513, 560, 615, 627, 637, 673, 704, 762, 804, 863, 901, 947, 1001, 1020, 1060, 1065, 1092, 1161, 1188, 1196, 1205, 1268, 1285, 1298, 1314, 1371, 1392, 1407, 1435, 1479, 1496, 1550, 1755, 1888, 3061, 3128, 3144, 3148, 3158, 3633, 3670
Zero-point energy: 91.7 kcal/mol
Entropy at 298.15 K (vibrations below 60 cm^-1 counted as 60): 490.8 J/(mol K)
Rotational constants (GHz): 1.220, 0.398, 0.345

## CC(=O)N[C@@H]1C(=O)N[C@@H]1S, C5H8N2O2S

Harmonic vibrations (cm^-1): 43, 67, 74, 76, 120, 213, 226, 257, 333, 373, 387, 411, 495, 535, 614, 653, 676, 749, 806, 885, 925, 978, 999, 1022, 1036, 1061, 1157, 1184, 1238, 1273, 1294, 1312, 1366, 1384, 1408, 1479, 1494, 1546, 1740, 1864, 2698, 3058, 3091, 3121, 3138, 3161, 3620, 3650
Zero-point energy: 84.8 kcal/mol
Entropy at 298.15 K (vibrations below 60 cm^-1 counted as 60): 438.7 J/(mol K)
Rotational constants (GHz): 1.583, 0.915, 0.682

## CC(=O)N[C@@H]1C(=O)N[C@@H]1c1ccc([N+](=O)[O-])cc1, C11H11N3O4

Harmonic vibrations (cm^-1): 24, 33, 40, 51, 55, 75, 88, 122, 156, 176, 217, 271, 295, 312, 367, 386, 398, 420, 463, 486, 505, 528, 567, 616, 634, 648, 675, 698, 712, 762, 782, 836, 854, 867, 887, 918, 946, 988, 999, 999, 1013, 1030, 1035, 1061, 1124, 1133, 1146, 1190, 1199, 1226, 1238, 1268, 1293, 1317, 1344, 1367, 1382, 1386, 1391, 1409, 1450, 1478, 1494, 1535, 1540, 1586, 1651, 1656, 1743, 1860, 3058, 3088, 3101, 3138, 3158, 3197, 3199, 3234, 3235, 3622, 3649
Zero-point energy: 137.4 kcal/mol
Entropy at 298.15 K (vibrations below 60 cm^-1 counted as 60): 552.7 J/(mol K)
Rotational constants (GHz): 0.696, 0.263, 0.222

## CC(=O)N[C@@H]1C(=O)N[C@@H]1c1ccncc1, C10H11N3O2

Harmonic vibrations (cm^-1): 31, 43, 44, 62, 78, 94, 135, 222, 224, 246, 347, 363, 384, 390, 398, 487, 508, 571, 597, 620, 674, 680, 691, 755, 786, 810, 871, 890, 920, 946, 983, 998, 1006, 1008, 1016, 1030, 1061, 1090, 1110, 1144, 1190, 1226, 1234, 1243, 1266, 1273, 1293, 1343, 1369, 1383, 1399, 1409, 1446, 1478, 1495, 1532, 1542, 1612, 1648, 1744, 1859, 3057, 3090, 3108, 3135, 3160, 3173, 3178, 3199, 3201, 3623, 3652
Zero-point energy: 128.5 kcal/mol
Entropy at 298.15 K (vibrations below 60 cm^-1 counted as 60): 497.6 J/(mol K)
Rotational constants (GHz): 0.776, 0.564, 0.402